Isomers, computed (gas phase, 298.15 K)

C11H21ClN4O2Si (±0.8 kcal/mol)

| isomer | ΔH relative to the lowest isomer listed (kcal/mol) |
| --- | --- |
| CN[C@@]1(Cl)c2nnn([Si](C)(C)C)c2O[C@@H](OC)[C@H]1C | 0.0 |
| CC(C)(C[N+](=O)[O-])[C@@]1(Cl)NCN[C@@]1(C#N)[Si](C)(C)C | 58.6 |

C11H15F5N2O3 (±0.3 kcal/mol)

| isomer | ΔH relative to the lowest isomer listed (kcal/mol) |
| --- | --- |
| CCO[C@@]1(OC(F)(F)F)[C@@H]2C[C@@H]2NC[C@@]1(C(N)=O)C(F)F | 0.0 |
| CCO[C@@]1(OC(F)(F)F)[C@H]2C[C@@H]2NC[C@]1(C(N)=O)C(F)F | 27.9 |
| CCO[C@@]1(OC(F)(F)F)[C@H]2C[C@@H]2NC[C@@]1(C(N)=O)C(F)F | 28.3 |
| CCO[C@@]1(OC(F)(F)F)[C@@H]2C[C@H]2NC[C@]1(C(N)=O)C(F)F | 30.6 |

C12H13F3N2OS2 (±0.3 kcal/mol)

| isomer | ΔH relative to the lowest isomer listed (kcal/mol) |
| --- | --- |
| C=C[C@@H]1CCCS[C@]1(F)N(C(=O)c1ccns1)C(F)F | 0.0 |
| C=C[C@@H]1CCCS[C@@]1(F)N(C(=O)c1ccns1)C(F)F | 1.8 |

C5H5F5O2 (±0.2 kcal/mol)

| isomer | ΔH relative to the lowest isomer listed (kcal/mol) |
| --- | --- |
| FC(F)CO/C=C/OC(F)(F)F | 0.0 |
| FC(F)CO/C=C\OC(F)(F)F | 0.1 |

C8H13ClO2 (±0.2 kcal/mol)

| isomer | ΔH relative to the lowest isomer listed (kcal/mol) |
| --- | --- |
| C=C[C@@H](CCl)O/C=C\CCO | 0.0 |
| C=C[C@@H](CCl)O/C=C/CCO | 0.7 |

C10H11NO3 (±0.6 kcal/mol)

| isomer | ΔH relative to the lowest isomer listed (kcal/mol) |
| --- | --- |
| C[C@@H](NC(=O)c1ccccc1)C(=O)O | 0.0 |
| COC(=O)CNC(=O)c1ccccc1 | 12.4 |
| CC(=O)[C@@H](O)NC(=O)c1ccccc1 | 14.0 |
| C=CN(C(=O)O)c1ccc(OC)cc1 | 33.5 |
| CO[C@@H](C=O)NC(=O)c1ccccc1 | 34.7 |
| Cc1ccc(N(C(=O)O)[C@@H]2CO2)cc1 | 37.6 |

C19H33N (±0.3 kcal/mol)

| isomer | ΔH relative to the lowest isomer listed (kcal/mol) |
| --- | --- |
| CN(C)[C@@H]1CC[C@@H](/C=C\[C@H]2CC[C@@H]3CCCC[C@H]3C2)C1 | 0.0 |
| CN(C)[C@@H]1CC[C@@H](/C=C\[C@H]2CC[C@H]3CCCC[C@@H]3C2)C1 | 1.5 |
| CN(C)[C@@H]1CC[C@@H](/C=C\[C@@H]2CC[C@H]3CCCC[C@H]3C2)C1 | 5.5 |
| CN(C)[C@@H]1CC[C@@H](/C=C/[C@@H]2CC[C@@H]3CCCC[C@H]3C2)C1 | 7.2 |

C6H8BrClO (±0.19 kcal/mol)

| isomer | ΔH relative to the lowest isomer listed (kcal/mol) |
| --- | --- |
| C=CO[C@@H](Br)/C=C/CCl | 0.0 |
| C=CO[C@@H](Br)/C=C\CCl | 1.4 |